Calculated geometry and vibrations of F[C@@H]1C[C@@H](Cl)CO1, C4H6ClFO (gas phase, Å, at the energy minimum):

Harmonic vibrations (cm^-1): 94, 120, 250, 335, 436, 497, 524, 781, 845, 882, 953, 958, 981, 1010, 1105, 1122, 1157, 1195, 1242, 1290, 1321, 1346, 1362, 1387, 1411, 1487, 1532, 3070, 3080, 3124, 3136, 3140, 3162
Zero-point energy: 265.2 kJ/mol
Entropy at 298.15 K (vibrations below 60 cm^-1 counted as 60): 341.4 J/(mol K)
Rotational constants (GHz): 4.990, 1.336, 1.188

13
C4H6ClFO
H 0.942 0.893 1.194
O 0.795 -1.062 -0.706
H -0.382 -0.228 -2.185
Cl -0.763 2.493 -0.422
C 0.197 0.088 -1.321
H 1.271 -1.565 1.189
F -0.644 -1.951 0.798
H 0.988 0.767 -1.638
H -1.677 0.356 -0.260
C -0.659 0.730 -0.235
C 0.454 -1.115 0.632
H -0.574 0.307 1.920
C 0.051 0.287 1.034